Reaction enthalpies from bond strengths (calculated, isolated molecules, 298.15 K, bond dissociation enthalpies in kcal/mol, ±0.5 kcal/mol):

COC=CC(C)=O + CCl -> CC(C)=O + COC=CCl: ΔH 5.0 kcal/mol
  broken: C-C in COC=CC(C)=O 99.1, C-Cl in CCl 83.6
  formed: C-C in CC(C)=O 84.2, C-Cl in COC=CCl 93.5